Reaction energies (computed, gas phase, 298.15 K, machine-learned potential, ±3 kJ/mol):

reaction: reaction enthalpy (kJ/mol), Gibbs energy of reaction (kJ/mol)
- C=C(C)C(C)OC(C)=O + Cl = CC(=O)OC(C)C(C)(C)Cl: -73.8, -26.1
- C=C(C)C(C)OC(C)=O + Cl = CC(=O)OC(C)C(C)CCl: -57.5, -10.6